Reaction enthalpies from bond strengths (calculated, isolated molecules, 298.15 K, bond dissociation enthalpies in kJ/mol, ±3 kJ/mol)

CC(C)CC(=O)c1cccc(C(C)C)c1 + hydrogen ([H][H]) → CC(C)CC(=O)c1ccccc1 + propane (CCC); broken C-C in CC(C)CC(=O)c1cccc(C(C)C)c1 422.8, H-H in hydrogen ([H][H]) 435.4; formed C-H in CC(C)CC(=O)c1ccccc1 471.3, C-H in propane (CCC) 411.8; ΔH 858.2 - 883.1 = -24.9 kJ/mol